# Vibrations, computed (isolated molecules, harmonic)

## C[C@H]1CCC[C@H]2[C@@H](CN)[C@@H](O)[C@H](C)CN(C#CN)[C@H]2O1, C15H27N3O2

Frequencies (harmonic, cm-1): 35, 39, 57, 84, 92, 110, 141, 158, 165, 176, 196, 208, 219, 229, 249, 255, 265, 284, 293, 297, 312, 326, 348, 357, 375, 386, 403, 427, 443, 466, 492, 525, 550, 565, 588, 604, 638, 656, 699, 772, 808, 858, 868, 870, 875, 904, 922, 935, 945, 974, 979, 999, 1012, 1020, 1034, 1051, 1073, 1081, 1095, 1105, 1114, 1116, 1134, 1161, 1170, 1177, 1194, 1208, 1210, 1228, 1244, 1252, 1258, 1287, 1302, 1314, 1315, 1333, 1342, 1349, 1357, 1362, 1369, 1380, 1384, 1391, 1397, 1406, 1407, 1408, 1414, 1415, 1421, 1434, 1448, 1456, 1477, 1486, 1493, 1496, 1499, 1506, 1510, 1515, 1525, 1657, 1659, 2330, 2978, 2980, 2982, 2996, 3006, 3013, 3020, 3028, 3034, 3041, 3044, 3054, 3058, 3068, 3073, 3087, 3095, 3104, 3113, 3120, 3132, 3142, 3496, 3550, 3582, 3640, 3752
Zero-point energy: 1102.9 kJ/mol
Entropy at 298.15 K (vibrations below 60 cm^-1 counted as 60): 614.6 J/(mol K)
Rotational constants (GHz): 0.377, 0.277, 0.213

## C[C@H]1CCC[C@H]2[C@H]1CC[C@H]2NN, C10H20N2

Frequencies (harmonic, cm-1): 55, 133, 138, 156, 202, 226, 267, 268, 311, 333, 346, 374, 414, 434, 505, 540, 559, 628, 700, 766, 809, 833, 864, 876, 892, 902, 940, 959, 980, 983, 985, 1028, 1038, 1051, 1074, 1098, 1104, 1124, 1137, 1168, 1192, 1199, 1224, 1232, 1250, 1275, 1290, 1303, 1315, 1321, 1329, 1332, 1347, 1368, 1371, 1385, 1388, 1398, 1400, 1409, 1423, 1484, 1487, 1496, 1505, 1509, 1510, 1515, 1520, 1688, 2946, 2990, 3002, 3011, 3016, 3025, 3027, 3038, 3044, 3048, 3064, 3066, 3078, 3093, 3107, 3109, 3117, 3419, 3534, 3577
Zero-point energy: 783.4 kJ/mol
Entropy at 298.15 K (vibrations below 60 cm^-1 counted as 60): 435.3 J/(mol K)
Rotational constants (GHz): 1.426, 0.757, 0.555

## C[C@H]1CCC[C@@H]2[C@H]1CC[C@H]2NN, C10H20N2

Frequencies (harmonic, cm-1): 49, 106, 133, 159, 210, 211, 245, 256, 308, 323, 339, 405, 409, 431, 506, 529, 573, 608, 758, 768, 793, 836, 854, 888, 905, 908, 926, 950, 966, 990, 998, 1019, 1027, 1061, 1074, 1081, 1112, 1120, 1146, 1169, 1172, 1211, 1219, 1234, 1262, 1264, 1284, 1296, 1305, 1320, 1324, 1331, 1341, 1356, 1375, 1382, 1384, 1391, 1408, 1412, 1414, 1482, 1490, 1492, 1501, 1503, 1509, 1511, 1519, 1681, 2932, 2992, 3013, 3016, 3018, 3027, 3032, 3044, 3051, 3058, 3063, 3066, 3074, 3094, 3102, 3104, 3112, 3416, 3524, 3566
Zero-point energy: 782.5 kJ/mol
Entropy at 298.15 K (vibrations below 60 cm^-1 counted as 60): 438.6 J/(mol K)
Rotational constants (GHz): 1.461, 0.662, 0.586

## C[C@H]1CCC[C@H]2C[C@](F)(COc3ncns3)C[C@H](S(C)(=O)=O)[C@@H]21, C15H23FN2O3S2

Frequencies (harmonic, cm-1): 17, 29, 42, 68, 77, 97, 116, 126, 154, 166, 178, 201, 221, 233, 234, 259, 278, 287, 302, 314, 324, 334, 352, 360, 393, 406, 430, 455, 470, 486, 493, 505, 525, 564, 574, 601, 625, 634, 658, 698, 759, 774, 791, 825, 844, 856, 861, 886, 898, 908, 926, 934, 935, 970, 974, 979, 990, 1008, 1022, 1027, 1049, 1068, 1092, 1098, 1107, 1123, 1130, 1158, 1171, 1178, 1192, 1218, 1229, 1236, 1256, 1267, 1272, 1273, 1301, 1304, 1309, 1316, 1327, 1341, 1344, 1354, 1356, 1363, 1370, 1384, 1389, 1398, 1401, 1403, 1411, 1417, 1439, 1462, 1463, 1481, 1482, 1487, 1493, 1499, 1502, 1506, 1508, 1514, 1566, 2954, 3003, 3005, 3028, 3030, 3032, 3035, 3052, 3058, 3062, 3065, 3068, 3074, 3083, 3086, 3102, 3107, 3120, 3123, 3148, 3164, 3192, 3226
Zero-point energy: 1000.6 kJ/mol
Entropy at 298.15 K (vibrations below 60 cm^-1 counted as 60): 634.3 J/(mol K)
Rotational constants (GHz): 0.372, 0.138, 0.124